**Proton affinities, calculated (gas phase, 298.15 K, ±2 kJ/mol)**

C#CC1C(=O)NC1c1ccc(OC)cc1:

ion formed	atom	proton affinity (kJ/mol)
C#CC1C(=[OH+])NC1c1ccc(OC)cc1	O	877.4
C#CC1C(=O)NC1c1ccc([OH+]C)cc1	O	775.9

C#CC1NC(=O)C1CC(=O)O:

ion formed	atom	proton affinity (kJ/mol)
C#CC1NC(=[OH+])C1CC(=O)O	O	896.6

C#CC1NC(=O)C1[SiH3]:

ion formed	atom	proton affinity (kJ/mol)
C#CC1NC(=[OH+])C1[SiH3]	O	862.4